Reaction thermochemistry, calculated (isolated molecules, 298.15 K, machine-learned potential, ±0.6 kcal/mol):

reaction: type, heat of reaction (kcal/mol)
CC(C)C(C)N=[N+]=[N-] + chlorine (ClCl) → CC(C)C(CCl)N=[N+]=[N-] + hydrogen chloride (Cl): chlorination of a saturated carbon, -27.4
CC(C)C(C)N=[N+]=[N-] + hydrogen ([H][H]) → CC(C)C(C)N + nitrogen (N#N): reduction of the azide with hydrogen, -74.9
CC(C)C(C)N=[N+]=[N-] + methane (C) → isobutane (CC(C)C) + CCN=[N+]=[N-]: exchange of groups with methane, 5.4
CC(C)C(C)N=[N+]=[N-] + acetylene (C#C) → CC(C)C(C)n1ccnn1: addition of acetylene to the azide, -66.0
CC(C)CCN=[N+]=[N-] + hydrogen ([H][H]) → CC(C)CCN + nitrogen (N#N): reduction of the azide with hydrogen, -75.2
CC(C)CCN=[N+]=[N-] + chlorine (ClCl) → CC(C)(Cl)CCN=[N+]=[N-] + hydrogen chloride (Cl): chlorination of a saturated carbon, -32.6
CC(C)CCN=[N+]=[N-] + chlorine (ClCl) → CC(CCl)CCN=[N+]=[N-] + hydrogen chloride (Cl): chlorination of a saturated carbon, -29.3
CC(C)CCN=[N+]=[N-] + acetylene (C#C) → CC(C)CCn1ccnn1: addition of acetylene to the azide, -66.9
CC(C)N=[N+]=[N-] + acetylene (C#C) → CC(C)n1ccnn1: addition of acetylene to the azide, -65.4
CC(C)N=[N+]=[N-] + chlorine (ClCl) → CC(C)(Cl)N=[N+]=[N-] + hydrogen chloride (Cl): chlorination of a saturated carbon, -32.4
CC(C)N=[N+]=[N-] + methane (C) → ethane (CC) + CCN=[N+]=[N-]: exchange of groups with methane, 6.1
CC(C)N=[N+]=[N-] + chlorine (ClCl) → CC(CCl)N=[N+]=[N-] + hydrogen chloride (Cl): chlorination of a saturated carbon, -27.2
CC(CCO)N=[N+]=[N-] + acetylene (C#C) → CC(CCO)n1ccnn1: addition of acetylene to the azide, -67.6
CC(CCO)N=[N+]=[N-] + chlorine (ClCl) → CC(CC(O)Cl)N=[N+]=[N-] + hydrogen chloride (Cl): chlorination of a saturated carbon, -34.2
CC(CCO)N=[N+]=[N-] → CC(CC=O)N=[N+]=[N-] + hydrogen ([H][H]): loss of hydrogen from the alcohol, 18.1
CC(CCO)N=[N+]=[N-] + methane (C) → 1-propanol (CCCO) + CCN=[N+]=[N-]: exchange of groups with methane, 7.0
CC(F)N=[N+]=[N-] + hydrogen ([H][H]) → CC(N)F + nitrogen (N#N): reduction of the azide with hydrogen, -81.6
CC(F)N=[N+]=[N-] + chlorine (ClCl) → CC(F)(Cl)N=[N+]=[N-] + hydrogen chloride (Cl): chlorination of a saturated carbon, -30.6
CC(F)N=[N+]=[N-] + acetylene (C#C) → CC(F)n1ccnn1: addition of acetylene to the azide, -63.3
CC(F)N=[N+]=[N-] + chlorine (ClCl) → [N-]=[N+]=NC(F)CCl + hydrogen chloride (Cl): chlorination of a saturated carbon, -24.8
CC(N=[N+]=[N-])B(O)O + acetylene (C#C) → CC(B(O)O)n1ccnn1: addition of acetylene to the azide, -68.4
CC(N=[N+]=[N-])B(O)O + methane (C) → ethane (CC) + [N-]=[N+]=NCB(O)O: exchange of groups with methane, 4.3
CC(N=[N+]=[N-])B(O)O + hydrogen ([H][H]) → CC(N)B(O)O + nitrogen (N#N): reduction of the azide with hydrogen, -75.6
CC(N=[N+]=[N-])B(O)O + chlorine (ClCl) → [N-]=[N+]=NC(CCl)B(O)O + hydrogen chloride (Cl): chlorination of a saturated carbon, -25.1
CC(N=[N+]=[N-])C(F)(F)F + chlorine (ClCl) → [N-]=[N+]=NC(CCl)C(F)(F)F + hydrogen chloride (Cl): chlorination of a saturated carbon, -24.7
CC(N=[N+]=[N-])C(F)(F)F + methane (C) → CC(F)(F)F + CCN=[N+]=[N-]: exchange of groups with methane, 0.3
CC(N=[N+]=[N-])C(F)(F)F + chlorine (ClCl) → CC(Cl)(N=[N+]=[N-])C(F)(F)F + hydrogen chloride (Cl): chlorination of a saturated carbon, -27.5
CC(N=[N+]=[N-])C(F)(F)F + hydrogen ([H][H]) → CC(N)C(F)(F)F + nitrogen (N#N): reduction of the azide with hydrogen, -80.2
CC(N=[N+]=[N-])C1CC1 + hydrogen ([H][H]) → CCCC(C)N=[N+]=[N-]: opening of the three-membered ring with hydrogen, -35.9
CC(N=[N+]=[N-])C1CC1 + hydrogen ([H][H]) → CC(N)C1CC1 + nitrogen (N#N): reduction of the azide with hydrogen, -75.6
CC(N=[N+]=[N-])C1CC1 + chlorine (ClCl) → [N-]=[N+]=NC(CCl)C1CC1 + hydrogen chloride (Cl): chlorination of a saturated carbon, -26.8
CC(N=[N+]=[N-])C1CC1 + chlorine (ClCl) → CC(N=[N+]=[N-])C1(Cl)CC1 + hydrogen chloride (Cl): chlorination of a saturated carbon, -28.6
CC(S)N=[N+]=[N-] + hydrogen ([H][H]) → CC(N)S + nitrogen (N#N): reduction of the azide with hydrogen, -77.7
CC(S)N=[N+]=[N-] + chlorine (ClCl) → CC(S)(Cl)N=[N+]=[N-] + hydrogen chloride (Cl): chlorination of a saturated carbon, -28.9
CC(S)N=[N+]=[N-] + chlorine (ClCl) → [N-]=[N+]=NC(S)CCl + hydrogen chloride (Cl): chlorination of a saturated carbon, -26.3
CC(S)N=[N+]=[N-] + acetylene (C#C) → CC(S)n1ccnn1: addition of acetylene to the azide, -64.4
CCCCN=[N+]=[N-] + methane (C) → propane (CCC) + CCN=[N+]=[N-]: exchange of groups with methane, 2.7
CCCCN=[N+]=[N-] + chlorine (ClCl) → CCCC(Cl)N=[N+]=[N-] + hydrogen chloride (Cl): chlorination of a saturated carbon, -31.0
CCCCN=[N+]=[N-] + chlorine (ClCl) → CCC(Cl)CN=[N+]=[N-] + hydrogen chloride (Cl): chlorination of a saturated carbon, -30.9
CCCCN=[N+]=[N-] + acetylene (C#C) → CCCCn1ccnn1: addition of acetylene to the azide, -66.5
CN(C)CCN=[N+]=[N-] + chlorine (ClCl) → CN(CCl)CCN=[N+]=[N-] + hydrogen chloride (Cl): chlorination of a saturated carbon, -34.4
CN(C)CCN=[N+]=[N-] + methane (C) → CCN=[N+]=[N-] + trimethylamine (CN(C)C): exchange of groups with methane, 3.7
CN(C)CCN=[N+]=[N-] + methane (C) → CCN(C)C + methyl azide (CN=[N+]=[N-]): exchange of groups with methane, 5.1
CN(C)CCN=[N+]=[N-] + acetylene (C#C) → CN(C)CCn1ccnn1: addition of acetylene to the azide, -66.3
COCC(C)N=[N+]=[N-] + chlorine (ClCl) → COCC(CCl)N=[N+]=[N-] + hydrogen chloride (Cl): chlorination of a saturated carbon, -26.9
COCC(C)N=[N+]=[N-] + hydrogen ([H][H]) → COCC(C)N + nitrogen (N#N): reduction of the azide with hydrogen, -76.6
COCC(C)N=[N+]=[N-] + chlorine (ClCl) → CC(COCCl)N=[N+]=[N-] + hydrogen chloride (Cl): chlorination of a saturated carbon, -32.2
COCC(C)N=[N+]=[N-] + methane (C) → ethane (CC) + COCCN=[N+]=[N-]: exchange of groups with methane, 6.0